# Reaction enthalpies from bond strengths (computed, gas phase, 298.15 K, bond dissociation enthalpies in kcal/mol, from a machine-learned potential, ±0.6 kcal/mol)

CCc1ccc2ccc(C(C)C)cc2n1 + ClCl (chlorine) -> CCc1ccc2ccc(C(C)CCl)cc2n1 + Cl (hydrogen chloride): ΔH -28.6 kcal/mol
  broken: C-H in CCc1ccc2ccc(C(C)C)cc2n1 101.6, Cl-Cl in ClCl (chlorine) 57.8
  formed: C-Cl in CCc1ccc2ccc(C(C)CCl)cc2n1 85.0, H-Cl in Cl (hydrogen chloride) 103.0